**Calculated isomers (gas phase, 298.15 K)**

**C8H10F3NS (±0.2 kcal/mol)**

isomer	ΔH relative to the lowest isomer listed (kcal/mol)
C#C[C@]1(C(F)(F)F)CSCC[C@@H]1N	0.0
C#C[C@]1(C(F)(F)F)CSCC[C@H]1N	4.1

**C3H7NO (±0.15 kcal/mol)**

isomer	ΔH relative to the lowest isomer listed (kcal/mol)
C/C(O)=C/N	0.0
C/C(O)=C\N	5.7

**C19H27NO (±0.9 kcal/mol)**

isomer	ΔH relative to the lowest isomer listed (kcal/mol)
O=C(CC1CCCCCC1)c1cccc2c1CCCCN2	0.0
C[C@]1(C#CC2CCCCCCC2)CCCc2ocnc2C1	42.1